## Computed geometry and vibrations (isolated molecules, Å, at the energy minimum)

### Nc1nccc2ccc3c(c12)[C@@H](/N=C/[C@@H]1CCCCS1)C[C@H]3C=O, C19H21N3OS

Harmonic vibrations (cm^-1): 22, 35, 45, 57, 71, 86, 105, 119, 154, 170, 177, 211, 241, 248, 252, 286, 306, 333, 344, 351, 371, 394, 427, 439, 477, 488, 505, 521, 526, 545, 586, 594, 608, 644, 666, 671, 690, 705, 728, 735, 742, 792, 798, 805, 821, 823, 838, 855, 873, 879, 909, 919, 952, 960, 975, 980, 997, 1007, 1018, 1027, 1049, 1068, 1072, 1075, 1094, 1100, 1126, 1147, 1159, 1175, 1176, 1186, 1189, 1229, 1238, 1245, 1266, 1275, 1296, 1296, 1316, 1329, 1333, 1341, 1342, 1369, 1378, 1381, 1390, 1397, 1399, 1411, 1419, 1421, 1464, 1469, 1475, 1479, 1487, 1499, 1500, 1549, 1606, 1635, 1659, 1672, 1720, 1775, 2927, 3022, 3029, 3033, 3038, 3042, 3045, 3061, 3075, 3082, 3083, 3095, 3105, 3106, 3134, 3172, 3178, 3191, 3202, 3415, 3630
Zero-point energy: 233.4 kcal/mol
Entropy at 298.15 K (vibrations below 60 cm^-1 counted as 60): 616.8 J/(mol K)
Rotational constants (GHz): 0.342, 0.164, 0.121

45
C19H21N3OS
N 1.09 -0.48 -2.17
C 2.26 -0.00 -1.63
N 3.38 -0.41 -2.20
C 4.56 0.02 -1.71
C 4.68 0.84 -0.63
C 3.50 1.32 -0.01
C 3.57 2.21 1.09
C 2.44 2.72 1.66
C 1.19 2.37 1.12
C 1.07 1.49 0.06
C 2.24 0.92 -0.52
C -0.39 1.30 -0.31
N -0.77 -0.09 -0.05
C -1.65 -0.39 0.82
C -2.02 -1.82 1.10
C -1.29 -2.87 0.27
C -1.69 -2.92 -1.21
C -3.18 -3.15 -1.42
C -4.01 -2.04 -0.80
S -3.84 -1.99 1.00
C -1.10 2.44 0.45
C -0.16 2.86 1.59
C -0.49 2.27 2.94
O -1.53 1.73 3.23
H 1.26 -1.22 -2.83
H 0.34 -0.65 -1.51
H 5.44 -0.35 -2.23
H 5.65 1.14 -0.26
H 4.55 2.49 1.47
H 2.50 3.42 2.49
H -0.52 1.44 -1.38
H -2.18 0.34 1.43
H -1.82 -1.99 2.16
H -1.49 -3.84 0.72
H -0.22 -2.68 0.34
H -1.41 -1.98 -1.69
H -1.12 -3.71 -1.69
H -3.39 -3.19 -2.49
H -3.48 -4.10 -0.99
H -5.08 -2.18 -0.98
H -3.73 -1.07 -1.22
H -2.09 2.18 0.81
H -1.21 3.28 -0.23
H -0.15 3.94 1.73
H 0.31 2.37 3.70

### Nc1nccc2ccc3c(c12)[C@@H](/N=C\[C@@H]1CCCCS1)C[C@@H]3C=O, C19H21N3OS

Harmonic vibrations (cm^-1): 14, 22, 38, 45, 53, 67, 72, 112, 127, 173, 175, 204, 222, 239, 261, 291, 310, 321, 342, 372, 389, 396, 404, 428, 455, 480, 500, 502, 507, 525, 546, 563, 572, 609, 620, 647, 676, 693, 727, 741, 757, 793, 799, 818, 832, 842, 857, 864, 888, 895, 922, 933, 940, 954, 976, 984, 989, 1016, 1024, 1042, 1048, 1057, 1070, 1081, 1103, 1119, 1125, 1143, 1148, 1171, 1182, 1196, 1209, 1231, 1237, 1245, 1258, 1265, 1293, 1294, 1301, 1313, 1317, 1339, 1353, 1360, 1376, 1378, 1390, 1396, 1399, 1406, 1414, 1430, 1465, 1471, 1476, 1479, 1483, 1488, 1498, 1549, 1604, 1635, 1652, 1665, 1688, 1778, 2901, 3019, 3022, 3034, 3035, 3040, 3060, 3068, 3068, 3077, 3080, 3086, 3092, 3108, 3112, 3176, 3181, 3193, 3203, 3545, 3652
Zero-point energy: 232.9 kcal/mol
Entropy at 298.15 K (vibrations below 60 cm^-1 counted as 60): 629.4 J/(mol K)
Rotational constants (GHz): 0.323, 0.144, 0.104

45
C19H21N3OS
N -1.25 -1.18 -2.16
C -2.54 -1.17 -1.67
N -3.44 -1.82 -2.38
C -4.72 -1.84 -1.94
C -5.15 -1.19 -0.82
C -4.20 -0.50 -0.02
C -4.59 0.17 1.16
C -3.66 0.78 1.96
C -2.30 0.71 1.60
C -1.89 0.07 0.45
C -2.84 -0.52 -0.42
C -0.38 0.15 0.32
N -0.02 1.21 -0.64
C 1.18 1.27 -1.06
C 2.35 0.38 -0.73
C 3.54 1.22 -0.28
C 4.78 0.37 0.02
C 5.27 -0.41 -1.19
C 4.22 -1.38 -1.70
S 2.71 -0.54 -2.26
C 0.05 0.53 1.75
C -1.14 1.28 2.37
C -1.26 1.00 3.84
O -1.36 1.84 4.70
H -1.22 -1.56 -3.10
H -0.75 -0.31 -2.08
H -5.41 -2.40 -2.56
H -6.19 -1.21 -0.54
H -5.64 0.18 1.43
H -3.96 1.29 2.87
H 0.04 -0.81 0.02
H 1.41 2.07 -1.77
H 2.09 -0.34 0.05
H 3.77 1.95 -1.05
H 3.25 1.77 0.62
H 4.55 -0.33 0.84
H 5.57 1.02 0.39
H 5.54 0.28 -1.99
H 6.16 -0.97 -0.92
H 4.57 -1.93 -2.58
H 3.95 -2.11 -0.94
H 0.23 -0.39 2.31
H 0.97 1.12 1.76
H -1.06 2.36 2.23
H -1.28 -0.08 4.10

### CC(C)c1nc(/C=N/O)ccc1Br, C9H11BrN2O

Harmonic vibrations (cm^-1): 22, 52, 90, 106, 135, 153, 196, 225, 246, 258, 266, 319, 346, 367, 426, 438, 440, 469, 513, 606, 669, 679, 784, 788, 853, 896, 937, 953, 966, 980, 992, 1007, 1036, 1106, 1138, 1155, 1180, 1227, 1250, 1269, 1306, 1346, 1383, 1398, 1400, 1421, 1446, 1484, 1492, 1497, 1508, 1520, 1609, 1612, 1677, 3032, 3043, 3072, 3114, 3114, 3117, 3135, 3152, 3205, 3222, 3840
Zero-point energy: 118.2 kcal/mol
Entropy at 298.15 K (vibrations below 60 cm^-1 counted as 60): 486.5 J/(mol K)
Rotational constants (GHz): 1.004, 0.305, 0.245

24
C9H11BrN2O
C -0.02 2.85 -0.40
C 0.35 1.94 0.78
C 1.86 1.81 0.91
C -0.31 0.60 0.59
N 0.34 -0.29 -0.17
C -0.20 -1.49 -0.41
C 0.62 -2.37 -1.25
N 0.21 -3.55 -1.52
O 1.12 -4.22 -2.34
C -1.43 -1.88 0.11
C -2.13 -0.97 0.88
C -1.57 0.28 1.11
Br -2.55 1.51 2.15
H 0.44 3.83 -0.27
H -1.10 2.98 -0.47
H 0.34 2.42 -1.33
H -0.05 2.38 1.69
H 2.13 1.15 1.73
H 2.30 1.41 0.00
H 2.30 2.79 1.10
H 1.56 -1.99 -1.63
H 0.72 -5.08 -2.46
H -1.82 -2.87 -0.10
H -3.10 -1.22 1.30

### OCCN(O/C=N/O)c1ccc2nnoc2c1, C9H10N4O4

Harmonic vibrations (cm^-1): 29, 46, 57, 98, 128, 162, 183, 189, 234, 254, 272, 290, 310, 351, 370, 392, 437, 469, 475, 498, 550, 568, 581, 631, 650, 668, 718, 769, 774, 808, 830, 865, 882, 892, 938, 950, 973, 983, 986, 1020, 1094, 1104, 1121, 1148, 1198, 1206, 1245, 1257, 1285, 1298, 1298, 1330, 1385, 1390, 1409, 1441, 1456, 1461, 1477, 1489, 1513, 1525, 1644, 1661, 1712, 3019, 3027, 3103, 3135, 3189, 3206, 3225, 3256, 3720, 3852
Zero-point energy: 126.0 kcal/mol
Entropy at 298.15 K (vibrations below 60 cm^-1 counted as 60): 510.4 J/(mol K)
Rotational constants (GHz): 0.975, 0.249, 0.221

27
C9H10N4O4
O 1.30 0.36 3.05
C 0.50 1.44 2.65
C 0.43 1.53 1.14
N -0.09 0.28 0.58
O -1.50 0.27 0.82
C -1.86 -0.69 1.71
N -1.03 -1.39 2.36
O -1.74 -2.26 3.21
C 0.14 0.07 -0.81
C 1.51 -0.03 -1.19
C 1.87 -0.27 -2.49
C 0.83 -0.42 -3.42
N 0.84 -0.67 -4.78
N -0.32 -0.75 -5.21
O -1.27 -0.53 -4.10
C -0.49 -0.34 -3.03
C -0.89 -0.09 -1.72
H 0.82 -0.44 2.79
H -0.51 1.37 3.07
H 0.95 2.35 3.04
H -0.19 2.38 0.81
H 1.43 1.66 0.74
H -2.93 -0.76 1.81
H -1.03 -2.75 3.63
H 2.27 0.05 -0.42
H 2.90 -0.35 -2.79
H -1.92 -0.02 -1.43